Enthalpies of homolysis, calculated (gas phase, 298.15 K, machine-learned potential, ±0.5 kcal/mol)

CC(CCO)[N+](=O)[O-]

{"bond": "O-H", "radicals_formed": "CC(CC[O])[N+](=O)[O-] + hydrogen atom ([H])", "enthalpy_of_homolysis_kcal_per_mol": 105.8}
{"bond": "C-H", "radicals_formed": "[CH2]C(CCO)[N+](=O)[O-] + hydrogen atom ([H])", "enthalpy_of_homolysis_kcal_per_mol": 103.1}
{"bond": "C-H", "radicals_formed": "CC([CH]CO)[N+](=O)[O-] + hydrogen atom ([H])", "enthalpy_of_homolysis_kcal_per_mol": 100.6}
{"bond": "C-H", "radicals_formed": "CC(C[CH]O)[N+](=O)[O-] + hydrogen atom ([H])", "enthalpy_of_homolysis_kcal_per_mol": 95.0}
{"bond": "C-O", "radicals_formed": "[CH2]CC(C)[N+](=O)[O-] + hydroxyl radical ([OH])", "enthalpy_of_homolysis_kcal_per_mol": 95.0}
{"bond": "C-H", "radicals_formed": "C[C](CCO)[N+](=O)[O-] + hydrogen atom ([H])", "enthalpy_of_homolysis_kcal_per_mol": 93.3}
{"bond": "C-C", "radicals_formed": "[CH2]C(C)[N+](=O)[O-] + [CH2]O", "enthalpy_of_homolysis_kcal_per_mol": 88.7}
{"bond": "C-C", "radicals_formed": "methyl radical ([CH3]) + O=[N+]([O-])[CH]CCO", "enthalpy_of_homolysis_kcal_per_mol": 88.3}
{"bond": "C-C", "radicals_formed": "C[CH][N+](=O)[O-] + [CH2]CO", "enthalpy_of_homolysis_kcal_per_mol": 87.7}
{"bond": "C-N", "radicals_formed": "C[CH]CCO + O=[N+][O-]", "enthalpy_of_homolysis_kcal_per_mol": 63.4}

CC(CCc1ccccc1)C(=O)O

{"bond": "C-H", "radicals_formed": "CC(CCc1cc[c]cc1)C(=O)O + hydrogen atom ([H])", "enthalpy_of_homolysis_kcal_per_mol": 112.9}
{"bond": "C-H", "radicals_formed": "CC(CCc1c[c]ccc1)C(=O)O + hydrogen atom ([H])", "enthalpy_of_homolysis_kcal_per_mol": 112.4}
{"bond": "C-H", "radicals_formed": "CC(CCc1[c]cccc1)C(=O)O + hydrogen atom ([H])", "enthalpy_of_homolysis_kcal_per_mol": 112.4}
{"bond": "C-O", "radicals_formed": "CC([C]=O)CCc1ccccc1 + hydroxyl radical ([OH])", "enthalpy_of_homolysis_kcal_per_mol": 109.1}
{"bond": "O-H", "radicals_formed": "CC(CCc1ccccc1)C([O])=O + hydrogen atom ([H])", "enthalpy_of_homolysis_kcal_per_mol": 109.0}
{"bond": "C-C", "radicals_formed": "[CH2]CC(C)C(=O)O + phenyl radical ([c]1ccccc1)", "enthalpy_of_homolysis_kcal_per_mol": 103.5}
{"bond": "C-H", "radicals_formed": "[CH2]C(CCc1ccccc1)C(=O)O + hydrogen atom ([H])", "enthalpy_of_homolysis_kcal_per_mol": 102.6}
{"bond": "C-H", "radicals_formed": "CC([CH]Cc1ccccc1)C(=O)O + hydrogen atom ([H])", "enthalpy_of_homolysis_kcal_per_mol": 99.9}
{"bond": "C-C", "radicals_formed": "C[CH]CCc1ccccc1 + O=[C]O", "enthalpy_of_homolysis_kcal_per_mol": 92.0}
{"bond": "C-H", "radicals_formed": "C[C](CCc1ccccc1)C(=O)O + hydrogen atom ([H])", "enthalpy_of_homolysis_kcal_per_mol": 90.8}
{"bond": "C-H", "radicals_formed": "CC(C[CH]c1ccccc1)C(=O)O + hydrogen atom ([H])", "enthalpy_of_homolysis_kcal_per_mol": 88.8}
{"bond": "C-C", "radicals_formed": "methyl radical ([CH3]) + O=C(O)[CH]CCc1ccccc1", "enthalpy_of_homolysis_kcal_per_mol": 83.4}
{"bond": "C-C", "radicals_formed": "C[CH]C(=O)O + [CH2]Cc1ccccc1", "enthalpy_of_homolysis_kcal_per_mol": 83.0}
{"bond": "C-C", "radicals_formed": "[CH2]C(C)C(=O)O + benzyl radical ([CH2]c1ccccc1)", "enthalpy_of_homolysis_kcal_per_mol": 78.6}